Bonds broken and formed, computed (isolated molecules, 298.15 K, bond dissociation enthalpies in kJ/mol, from a machine-learned potential, ±2 kJ/mol)

C=CC(=O)Cc1ccc(C)cc1 + C → CC(=O)Cc1ccc(C)cc1 + C=C; broken C-C in C=CC(=O)Cc1ccc(C)cc1 399.0, C-H in C 438.0; formed C-C in CC(=O)Cc1ccc(C)cc1 355.1, C-H in C=C 462.1; ΔH 837.0 - 817.2 = 19.8 kJ/mol